Bond strengths, calculated (gas phase, 298.15 K, some bonds left out, machine-learned potential, ±0.019 eV)

CSN1CCC(N)C1

| bond | radicals formed | bond dissociation enthalpy (eV) |
| --- | --- | --- |
| C-S | [CH3] + NC1CCN([S])C1 | 2.449 |
| N-S | C[S] + NC1CC[N]C1 | 2.553 |
| C-N | CSN1C[CH]CC1 + [NH2] | 3.675 |
| C-H | [CH2]SN1CCC(N)C1 + [H] | 4.077 |
| C-H | CSN1[CH]CC(N)C1 + [H] | 3.941 |
| C-H | CSN1C[CH]C(N)C1 + [H] | 4.270 |
| C-H | CSN1CC[C](N)C1 + [H] | 3.983 |
| N-H | CSN1CCC([NH])C1 + [H] | 4.338 |
| C-H | CSN1[CH]C(N)CC1 + [H] | 3.985 |

ClN1CCC(Br)C1

| bond | radicals formed | bond dissociation enthalpy (eV) |
| --- | --- | --- |
| Cl-N | [Cl] + BrC1CC[N]C1 | 2.354 |
| C-Br | ClN1C[CH]CC1 + [Br] | 2.956 |
| C-H | ClN1C[CH]C(Br)C1 + [H] | 4.203 |
| C-H | ClN1CC[C](Br)C1 + [H] | 4.200 |

FC(F)(F)C1CCNC1

| bond | radicals formed | bond dissociation enthalpy (eV) |
| --- | --- | --- |
| C-F | [F] + F[C](F)C1CCNC1 | 5.546 |
| C-C | F[C](F)F + [CH]1CCNC1 | 4.303 |
| C-H | FC(F)(F)[C]1CCNC1 + [H] | 4.293 |
| C-H | FC(F)(F)C1[CH]CNC1 + [H] | 4.287 |
| C-H | FC(F)(F)C1C[CH]NC1 + [H] | 3.967 |
| N-H | FC(F)(F)C1CC[N]C1 + [H] | 4.020 |
| C-H | FC(F)(F)C1[CH]NCC1 + [H] | 3.912 |

FC(F)(F)N1CCCC1

| bond | radicals formed | bond dissociation enthalpy (eV) |
| --- | --- | --- |
| C-F | [F] + F[C](F)N1CCCC1 | 5.427 |
| C-N | F[C](F)F + C1CC[N]C1 | 4.089 |
| C-H | FC(F)(F)N1[CH]CCC1 + [H] | 4.038 |
| C-H | FC(F)(F)N1C[CH]CC1 + [H] | 4.224 |

FC1CCN(Cl)C1

| bond | radicals formed | bond dissociation enthalpy (eV) |
| --- | --- | --- |
| C-F | [F] + ClN1C[CH]CC1 | 4.854 |
| Cl-N | FC1CC[N]C1 + [Cl] | 2.360 |
| C-H | F[C]1CCN(Cl)C1 + [H] | 4.301 |
| C-H | FC1[CH]CN(Cl)C1 + [H] | 4.310 |

FC1CCN(S)C1

| bond | radicals formed | bond dissociation enthalpy (eV) |
| --- | --- | --- |
| C-F | [F] + SN1C[CH]CC1 | 4.875 |
| N-S | FC1CC[N]C1 + [SH] | 2.569 |
| C-H | F[C]1CCN(S)C1 + [H] | 4.320 |
| C-H | FC1[CH]CN(S)C1 + [H] | 4.319 |
| C-H | FC1C[CH]N(S)C1 + [H] | 4.053 |
| S-H | FC1CCN([S])C1 + [H] | 2.985 |
| C-H | FC1[CH]N(S)CC1 + [H] | 3.900 |

FC1CCNC1

| bond | radicals formed | bond dissociation enthalpy (eV) |
| --- | --- | --- |
| C-F | [F] + [CH]1CCNC1 | 4.891 |
| C-H | F[C]1CCNC1 + [H] | 4.316 |
| C-H | FC1[CH]CNC1 + [H] | 4.303 |
| C-H | FC1C[CH]NC1 + [H] | 3.974 |
| N-H | FC1CC[N]C1 + [H] | 3.978 |
| C-H | FC1[CH]NCC1 + [H] | 3.821 |

FN1CCC(Br)C1

| bond | radicals formed | bond dissociation enthalpy (eV) |
| --- | --- | --- |
| F-N | [F] + BrC1CC[N]C1 | 2.955 |
| C-Br | FN1C[CH]CC1 + [Br] | 2.965 |
| C-H | FN1C[CH]C(Br)C1 + [H] | 4.205 |
| C-H | FN1CC[C](Br)C1 + [H] | 4.200 |